Bonds broken and formed (calculated, gas phase, 298.15 K, bond dissociation enthalpies in kcal/mol, ±0.5 kcal/mol)

CC(=O)OCCCF + methane, C -> CC(=O)OC(C)CCF + hydrogen, [H][H]: ΔH 8.9 kcal/mol
  broken: C-H in CC(=O)OCCCF 98.7, C-H in methane, C 104.7
  formed: C-C in CC(=O)OC(C)CCF 90.4, H-H in hydrogen, [H][H] 104.1

CCc1cc(C#N)on1 + bromine, BrBr -> N#Cc1cc(Br)no1 + bromoethane, CCBr: ΔH 2.5 kcal/mol
  broken: C-C in CCc1cc(C#N)on1 110.4, Br-Br in bromine, BrBr 46.0
  formed: C-Br in N#Cc1cc(Br)no1 83.0, C-Br in bromoethane, CCBr 70.9

NC1CCN(F)C(=O)C1 + hydrogen sulfide, S -> O=C1CC(S)CCN1F + ammonia, N: ΔH -2.8 kcal/mol
  broken: C-N in NC1CCN(F)C(=O)C1 87.0, S-H in hydrogen sulfide, S 90.9
  formed: C-S in O=C1CC(S)CCN1F 73.5, N-H in ammonia, N 107.2